# Vibrations, calculated (gas phase, harmonic)

## CC(=O)CSc1ncc(C(F)(F)F)nc1Cl, C8H6ClF3N2OS

Frequencies (harmonic, cm-1): 26, 36, 42, 53, 87, 130, 139, 151, 161, 194, 250, 262, 296, 333, 366, 400, 429, 456, 472, 487, 536, 550, 587, 600, 673, 675, 748, 765, 785, 818, 836, 889, 945, 979, 1032, 1082, 1134, 1178, 1192, 1199, 1210, 1214, 1269, 1312, 1326, 1373, 1392, 1425, 1468, 1474, 1485, 1555, 1610, 1793, 3043, 3058, 3114, 3124, 3166, 3221
Zero-point energy: 362.5 kJ/mol
Entropy at 298.15 K (vibrations below 60 cm^-1 counted as 60): 530.9 J/(mol K)
Rotational constants (GHz): 0.620, 0.271, 0.206

## CC(=O)C[Si](C)(C)[C@H](O)COC(=O)c1ccncc1C, C14H21NO4Si

Frequencies (harmonic, cm-1): 10, 19, 34, 58, 64, 72, 98, 113, 129, 145, 150, 158, 167, 171, 174, 193, 207, 215, 222, 224, 261, 298, 335, 351, 352, 385, 407, 433, 499, 505, 511, 552, 568, 576, 605, 654, 663, 685, 695, 704, 720, 747, 769, 795, 800, 811, 837, 853, 859, 872, 876, 926, 944, 961, 973, 1001, 1019, 1031, 1068, 1081, 1085, 1101, 1134, 1142, 1151, 1206, 1220, 1229, 1263, 1273, 1287, 1290, 1294, 1306, 1330, 1342, 1395, 1412, 1422, 1435, 1442, 1456, 1462, 1463, 1467, 1473, 1479, 1485, 1486, 1492, 1500, 1522, 1600, 1637, 1734, 1756, 2987, 3026, 3028, 3040, 3052, 3056, 3075, 3106, 3109, 3110, 3116, 3121, 3129, 3133, 3139, 3142, 3162, 3165, 3182, 3217, 3729
Zero-point energy: 874.5 kJ/mol
Entropy at 298.15 K (vibrations below 60 cm^-1 counted as 60): 657.8 J/(mol K)
Rotational constants (GHz): 0.495, 0.221, 0.207

## CC(=O)C[Si](C)(C)C1CC1, C8H16OSi

Frequencies (harmonic, cm-1): 30, 51, 91, 97, 131, 140, 144, 157, 163, 186, 214, 218, 318, 338, 382, 508, 556, 597, 674, 694, 698, 732, 762, 793, 813, 829, 841, 860, 870, 877, 934, 965, 1022, 1034, 1062, 1088, 1130, 1136, 1150, 1206, 1217, 1264, 1289, 1296, 1323, 1391, 1449, 1457, 1461, 1467, 1470, 1473, 1484, 1487, 1514, 1751, 3028, 3033, 3041, 3046, 3110, 3112, 3113, 3114, 3115, 3124, 3125, 3137, 3144, 3160, 3221, 3235
Zero-point energy: 581.0 kJ/mol
Entropy at 298.15 K (vibrations below 60 cm^-1 counted as 60): 486.2 J/(mol K)
Rotational constants (GHz): 1.321, 0.922, 0.736

## CC(=O)C[Si](C)(C)[C@H]1CC[C@H]2CCCC[C@@H]21, C14H26OSi

Frequencies (harmonic, cm-1): 25, 36, 59, 94, 102, 104, 123, 146, 157, 158, 179, 179, 189, 203, 214, 243, 302, 322, 344, 376, 388, 437, 454, 479, 501, 539, 561, 596, 648, 686, 691, 718, 730, 761, 798, 806, 822, 847, 852, 857, 872, 883, 887, 939, 945, 953, 965, 984, 1020, 1024, 1060, 1070, 1079, 1095, 1114, 1129, 1132, 1159, 1162, 1169, 1215, 1225, 1248, 1266, 1275, 1285, 1288, 1292, 1294, 1315, 1326, 1328, 1352, 1353, 1375, 1378, 1386, 1393, 1402, 1408, 1448, 1461, 1462, 1468, 1473, 1479, 1487, 1487, 1491, 1492, 1494, 1505, 1512, 1750, 2965, 2978, 2997, 3010, 3014, 3017, 3020, 3025, 3027, 3035, 3040, 3042, 3048, 3065, 3066, 3070, 3076, 3078, 3101, 3102, 3103, 3107, 3112, 3116, 3118, 3160
Zero-point energy: 982.6 kJ/mol
Entropy at 298.15 K (vibrations below 60 cm^-1 counted as 60): 579.5 J/(mol K)
Rotational constants (GHz): 0.684, 0.341, 0.296

## CC(=O)C[Si](C)(C)CC(=O)c1nc(Cc2nnon2)co1, C12H16N4O4Si

Frequencies (harmonic, cm-1): 17, 31, 32, 43, 58, 63, 82, 90, 103, 106, 138, 153, 156, 166, 172, 182, 186, 216, 234, 262, 283, 290, 346, 360, 374, 396, 502, 508, 540, 575, 632, 640, 656, 660, 692, 694, 697, 705, 710, 721, 741, 752, 782, 789, 796, 834, 844, 848, 875, 878, 927, 946, 970, 977, 1017, 1018, 1047, 1051, 1077, 1140, 1155, 1160, 1164, 1180, 1196, 1254, 1270, 1293, 1298, 1310, 1338, 1349, 1392, 1401, 1442, 1448, 1459, 1461, 1464, 1468, 1470, 1472, 1473, 1484, 1568, 1599, 1636, 1746, 1752, 3027, 3028, 3036, 3039, 3053, 3076, 3102, 3107, 3109, 3111, 3114, 3121, 3122, 3131, 3162, 3296
Zero-point energy: 730.4 kJ/mol
Entropy at 298.15 K (vibrations below 60 cm^-1 counted as 60): 659.2 J/(mol K)
Rotational constants (GHz): 0.386, 0.261, 0.204